Geometry, computed (gas phase, Å, at the energy minimum)

38
C11H17N3O5S2
C 0.445 0.705 -2.831
H 1.715 -4.595 -1.467
C 0.750 -4.663 -0.968
O -1.353 4.531 -1.179
O -0.908 -0.461 2.966
C 0.153 0.303 2.385
C 0.252 -3.265 -0.726
C -0.966 3.251 -0.733
H -2.271 -1.333 1.665
S 0.911 2.013 -3.857
N 0.159 -2.881 0.564
H -0.535 -1.033 0.066
H 1.637 0.610 -0.165
C 0.935 -0.762 1.618
C -0.042 3.446 0.477
N 0.226 3.126 -2.835
O 0.742 -0.527 -3.155
H -1.153 1.970 2.236
H 0.858 -5.244 -0.055
H 0.396 -1.173 -2.493
H 0.060 -5.164 -1.642
O 0.491 2.256 1.016
H 0.473 -3.526 1.269
C -0.204 -1.546 0.966
C -0.494 1.409 1.564
N -0.198 1.109 -1.764
H 1.397 -1.401 2.376
H 0.741 0.735 3.192
O -0.061 -2.537 -1.663
C -0.289 2.473 -1.825
H -1.111 0.970 0.774
H 0.807 4.050 0.162
S 2.304 -0.311 0.540
H -1.287 -2.448 2.628
H -0.833 4.717 -1.971
C -1.273 -1.512 2.067
H -0.605 3.998 1.237
H -1.866 2.709 -0.437

Structure: CC(=O)N[C@H]1CO[C@H](COC[C@@H](O)c2nsc(O)n2)[C@@H]1S

38
C11H17N3O5S2
H -3.576 3.127 -0.585
C 2.840 -1.215 -1.585
N 1.925 0.239 0.129
H -1.850 -1.668 1.914
H 0.850 2.224 2.621
H -1.077 0.301 3.040
H -2.377 -1.086 -2.937
C -1.388 0.538 -2.000
H -2.950 -1.305 -0.652
H -2.534 -0.231 1.115
C 1.666 0.569 1.513
H 2.335 -1.279 3.769
O -0.515 1.325 1.338
C 0.773 -0.487 2.194
S 1.141 -0.703 3.955
C -2.004 2.492 -1.344
H 0.229 -0.793 -2.954
C -0.652 0.096 2.050
H -1.888 -2.681 -1.035
S -0.391 2.729 -1.883
H 3.827 -1.613 -1.798
N -2.419 1.266 -1.477
H 1.194 0.422 -0.544
H 2.614 -0.394 -2.264
H 1.038 2.572 0.879
O -2.723 3.492 -0.852
N -0.250 1.121 -2.280
C -1.553 -0.938 -2.229
H 0.868 -1.444 1.690
O -0.374 -1.512 -2.738
H 2.102 -2.003 -1.736
O -1.019 -1.173 0.079
C 0.797 1.805 1.611
C -1.613 -0.792 1.301
H 2.619 0.668 2.026
C 2.791 -0.778 -0.145
O 3.473 -1.293 0.727
C -1.931 -1.597 -0.913

Structure: CC(=O)N[C@H]1CO[C@@H](COC[C@H](O)c2nsc(O)n2)[C@@H]1S

38
C11H17N3O5S2
C 0.288 -1.839 -2.002
C -3.281 2.355 2.192
O 3.561 0.675 -2.749
H -3.138 3.051 1.365
H 2.457 -1.673 -0.634
H -3.593 0.238 0.824
H 4.347 -0.188 -1.103
S 1.378 2.803 0.377
H 2.421 1.005 3.147
H 0.419 -2.180 0.122
H -1.246 -1.192 1.808
C -0.750 -0.423 -0.113
H -0.496 -1.607 -2.719
H -0.419 0.880 -2.038
C 2.694 1.000 -0.523
N 2.015 2.034 -0.949
C -2.291 1.231 2.040
N 2.767 0.735 0.819
S -1.543 0.645 -1.351
H -2.821 -2.790 0.953
H -4.311 2.004 2.177
C -0.305 -1.795 -0.607
O 1.979 1.768 2.758
H 3.066 -1.904 -2.295
C 2.552 -1.212 -1.622
H -3.299 -1.716 -0.380
O -1.159 1.280 2.487
O 1.293 -0.856 -2.155
H -3.081 2.878 3.121
C -2.462 -2.047 0.242
H 0.063 0.127 0.352
H 2.758 1.163 -2.957
N -2.740 0.142 1.347
C 2.097 1.665 1.442
H 0.676 -2.839 -2.218
O -1.464 -2.630 -0.587
C -1.795 -0.859 0.927
C 3.364 0.069 -1.499

Structure: CC(=O)N[C@H]1CO[C@@H](COC[C@@H](O)c2nsc(O)n2)[C@H]1S

24
C9H12O3
H 1.569 0.284 0.632
C -2.484 -1.749 0.609
C -1.421 3.253 0.854
H 2.699 -2.938 -2.419
H -3.458 -2.071 0.337
H 0.189 1.714 -0.913
C 0.595 -0.028 0.261
C -0.425 2.145 1.067
O 0.214 2.043 2.092
H -1.208 3.780 -0.076
C 1.810 -1.580 -1.052
H 1.954 -1.507 -3.175
C -0.032 -0.957 1.299
H -1.392 3.942 1.691
H 0.928 -2.793 -2.557
H -0.068 -0.420 2.247
H -2.421 2.826 0.761
H -1.248 0.845 -0.420
H 0.623 -1.816 1.436
C -1.374 -1.402 0.928
O 2.581 -1.764 -0.146
C -0.263 1.171 -0.078
C 1.859 -2.254 -2.390
O 0.772 -0.723 -0.989

Structure: C#CC[C@H](CC(C)=O)OC(C)=O

20
C7H10F2S
H 0.129 -1.546 2.084
H -1.885 1.938 0.549
H -3.357 1.294 -0.314
H 3.320 -1.550 -0.720
H -0.545 1.728 -1.540
C -0.388 -0.349 0.349
C -0.721 -1.040 1.632
C -1.540 0.024 -0.508
C 3.517 -0.622 -0.191
C -1.462 1.162 -1.482
F -1.218 -0.153 2.543
H 3.554 0.211 -0.889
H -2.164 -0.810 -0.799
H 4.471 -0.696 0.324
F -1.701 -1.962 1.423
S 2.268 -0.321 1.073
C 0.884 -0.071 0.033
H 1.104 0.409 -0.914
H -1.981 1.045 -2.420
C -2.282 1.308 -0.232

Structure: CS/C=C(\C(F)F)C1CC1

26
C10H10F3NO2
H 1.835 -1.061 -0.646
C -1.743 0.644 -1.902
C 1.957 -0.591 0.329
C -0.111 0.756 -0.112
O 1.051 -2.705 0.898
C -0.428 0.728 -1.470
H 0.645 -3.202 1.620
H 0.366 0.780 -2.205
H -0.939 0.709 1.865
C 1.323 0.804 0.341
F 4.061 0.119 -0.429
C -2.788 0.586 -0.978
H -4.285 0.802 -2.331
C -1.159 0.695 0.805
C -2.479 0.611 0.382
F 3.995 -1.739 0.659
N -4.110 0.443 -1.407
O 1.042 -1.129 2.493
H 1.391 1.204 1.351
C 3.451 -0.520 0.577
H -3.277 0.565 1.112
H -4.795 0.776 -0.750
C 1.307 -1.478 1.375
F 3.752 0.129 1.702
H 1.903 1.450 -0.318
H -1.964 0.624 -2.962

Structure: Nc1ccc(C[C@H](C(=O)O)C(F)(F)F)cc1